# Proton affinities, computed (isolated molecules, 298.15 K, ±0.02 eV)

## Oc1cccc(CCl)c1

ion formed,atom,proton affinity (eV)
[OH2+]c1cccc(CCl)c1,O,7.672

## Oc1cccc(Cc2ccccc2)c1

ion formed,atom,proton affinity (eV)
[OH2+]c1cccc(Cc2ccccc2)c1,O,7.894

## Oc1cccc(Cl)c1

ion formed,atom,proton affinity (eV)
[OH2+]c1cccc(Cl)c1,O,7.512

## Sc1cccc(Cc2ccccc2)c1

ion formed,atom,proton affinity (eV)
[SH2+]c1cccc(Cc2ccccc2)c1,S,8.380